Distorted molecules, computed positions (Å) and forces (eV/Å, ±0.009). Atoms in the order of the SMILES, hydrogens last

C#CCN(C)C(=O)COC

Energy above the relaxed shape: 1.01 eV

C1: at (3.16, -0.30, -1.54); force (-0.01, 0.00, 0.01)
C2: at (2.21, 0.26, -1.04); force (-0.34, 0.10, -0.03)
C3: at (1.05, 0.90, -0.42); force (-2.49, 0.56, -2.62)
N4: at (0.51, 0.12, 0.68); force (-0.18, 0.03, -0.34)
C5: at (1.30, 0.09, 1.90); force (0.03, 0.04, 0.03)
C6: at (-0.39, -0.88, 0.48); force (0.01, -0.01, 0.04)
O7: at (-0.64, -1.73, 1.33); force (0.00, 0.01, -0.03)
C8: at (-1.13, -0.91, -0.86); force (0.05, -0.05, 0.00)
O9: at (-1.79, 0.30, -1.17); force (-0.14, -0.11, -0.03)
C10: at (-2.83, 0.58, -0.26); force (-0.07, 0.04, 0.02)
H11: at (3.99, -0.78, -1.98); force (0.02, -0.01, -0.01)
H12: at (1.35, 1.87, -0.02); force (-0.18, 0.03, -0.16)
H13: at (0.04, 1.13, -1.37); force (3.28, -0.66, 3.16)
H14: at (1.54, 1.11, 2.19); force (0.00, 0.00, 0.00)
H15: at (0.73, -0.40, 2.68); force (-0.01, 0.01, -0.02)
H16: at (2.23, -0.46, 1.75); force (0.01, 0.00, -0.01)
H17: at (-0.42, -1.10, -1.67); force (-0.02, -0.01, 0.02)
H18: at (-1.83, -1.74, -0.80); force (-0.01, 0.02, 0.00)
H19: at (-2.45, 0.72, 0.75); force (0.01, 0.00, 0.00)
H20: at (-3.56, -0.24, -0.24); force (0.02, 0.02, -0.01)
H21: at (-3.32, 1.49, -0.60); force (0.00, -0.01, 0.00)

CC(=O)NC/C(O)=C/C(C)C

Energy above the relaxed shape: 0.38 eV

C1: at (1.51, -4.11, -0.37); force (-1.60, 0.57, 2.14)
C2: at (1.40, -2.67, -0.86); force (2.13, -1.01, 0.13)
O3: at (2.42, -2.01, -1.11); force (-0.68, -0.36, 0.14)
N4: at (0.19, -2.20, -1.05); force (-0.34, 2.31, -0.61)
C5: at (-0.01, -0.81, -1.52); force (-0.17, -1.19, -1.74)
C6: at (0.22, 0.25, -0.56); force (1.05, 1.12, 1.95)
O7: at (1.53, 0.34, -0.07); force (-1.74, 0.78, -0.05)
C8: at (-0.73, 1.09, -0.13); force (-1.51, -0.06, -0.27)
C9: at (-0.58, 2.19, 0.89); force (0.96, -0.72, -0.39)
C10: at (-0.96, 3.54, 0.29); force (0.53, -0.02, -0.08)
C11: at (-1.41, 1.89, 2.14); force (-0.20, 1.85, 0.51)
H12: at (2.19, -4.66, -0.94); force (1.10, -0.61, -0.87)
H13: at (1.87, -4.11, 0.71); force (-0.33, 0.10, -1.35)
H14: at (0.53, -4.63, -0.38); force (0.64, 0.39, 0.00)
H15: at (-0.61, -2.67, -0.73); force (-0.93, -0.89, 0.50)
H16: at (-1.02, -0.74, -1.91); force (-0.02, -0.06, 0.09)
H17: at (0.67, -0.68, -2.38); force (-0.13, -0.11, 0.25)
H18: at (2.01, -0.35, -0.52); force (0.88, -0.80, -0.37)
H19: at (-1.78, 0.95, -0.51); force (1.14, 0.01, 0.21)
H20: at (0.50, 2.18, 1.13); force (-0.49, 0.25, 0.21)
H21: at (-1.99, 3.52, -0.02); force (-0.36, 0.16, 0.03)
H22: at (-0.77, 4.35, 0.99); force (-0.25, 0.02, 0.09)
H23: at (-0.35, 3.76, -0.59); force (0.01, -0.11, -0.03)
H24: at (-1.25, 2.73, 2.88); force (-0.16, -1.08, -0.70)
H25: at (-1.12, 0.95, 2.60); force (-0.08, -0.26, 0.08)
H26: at (-2.49, 1.92, 1.89); force (0.55, -0.31, 0.12)

O=C1N[C@@H](c2ccc(C(F)(F)F)cc2)[C@H]1Br

Energy above the relaxed shape: 11.49 eV

O1: at (4.27, -0.80, -1.83); force (5.77, -1.82, -4.79)
C2: at (3.36, -0.61, -1.19); force (1.02, -9.02, 3.85)
N3: at (2.67, 0.26, -0.85); force (-5.80, 21.65, 0.19)
C4: at (1.99, 0.09, 0.39); force (-0.61, 2.55, 1.72)
C5: at (0.54, 0.02, 0.37); force (2.75, 2.77, -4.86)
C6: at (-0.18, 0.23, 1.38); force (-9.65, -0.12, -2.62)
C7: at (-1.64, 0.19, 1.44); force (1.41, 0.59, -0.29)
C8: at (-2.35, 0.31, 0.28); force (11.78, -0.76, -2.65)
C9: at (-3.65, 0.39, 0.33); force (-9.39, -1.16, -7.11)
F10: at (-4.26, -0.45, 1.09); force (-0.65, 1.10, 1.83)
F11: at (-4.14, 1.59, 0.05); force (-0.36, 1.13, 2.87)
F12: at (-4.25, -0.13, -1.05); force (1.52, -0.62, 1.32)
C13: at (-1.39, 0.35, -1.12); force (-1.96, 0.02, 3.93)
C14: at (0.02, 0.29, -0.85); force (-5.22, -0.46, -5.27)
C15: at (2.51, -1.14, 0.12); force (7.61, -11.82, 3.75)
Br16: at (1.56, -2.71, -0.32); force (-1.01, -0.71, 0.18)
H17: at (3.08, 1.47, -1.08); force (-1.47, -3.17, -0.12)
H18: at (2.38, 0.73, 1.26); force (-0.16, -1.14, -1.33)
H19: at (0.19, 0.14, 2.19); force (4.95, -0.70, 10.75)
H20: at (-2.14, 0.15, 2.42); force (0.33, 0.07, -0.62)
H21: at (-2.08, 0.37, -2.04); force (1.82, 0.15, 1.21)
H22: at (0.62, 0.33, -1.77); force (-0.02, -0.10, 0.49)
H23: at (3.43, -1.62, 1.00); force (-2.66, 1.58, -2.44)

FC(F)(F)c1ccc([C@@H]2N[C@@H]2S)cc1

Energy above the relaxed shape: 8.31 eV

F1: at (-2.49, -2.81, 1.96); force (0.37, 0.41, -3.94)
C2: at (-2.25, -2.70, 0.47); force (5.30, -3.11, 6.45)
F3: at (-1.63, -4.20, 0.25); force (-1.71, 4.43, 0.14)
F4: at (-3.30, -2.61, -0.12); force (-4.59, -0.55, -2.41)
C5: at (-1.29, -1.56, 0.14); force (-1.06, -6.21, 17.26)
C6: at (-0.38, -1.19, 1.10); force (2.91, 1.73, 5.23)
C7: at (0.70, -0.13, 0.94); force (-2.03, -4.14, 2.63)
C8: at (0.80, 0.32, -0.29); force (-2.10, 1.59, -8.64)
C9: at (1.68, 1.51, -0.71); force (0.53, -7.11, -3.58)
N10: at (2.44, 1.96, 0.47); force (3.35, 0.68, -2.40)
C11: at (1.38, 2.71, -0.23); force (0.55, 9.86, 1.61)
S12: at (0.07, 3.49, 0.83); force (-0.72, -3.57, -0.30)
C13: at (-0.13, -0.17, -1.43); force (0.18, -1.45, 2.77)
C14: at (-1.13, -1.35, -0.99); force (6.39, 10.15, -18.02)
H15: at (-0.47, -1.64, 2.20); force (0.12, 1.00, -2.71)
H16: at (1.52, 0.18, 1.65); force (-1.52, -0.55, -0.24)
H17: at (2.18, 1.46, -1.84); force (-1.31, -0.11, 3.19)
H18: at (3.38, 2.20, -0.04); force (-2.04, -0.06, 2.01)
H19: at (1.83, 3.70, -0.83); force (-1.40, -2.70, 1.35)
H20: at (-0.57, 2.18, 1.19); force (1.10, 2.46, -0.54)
H21: at (-0.14, 0.28, -2.54); force (0.16, -1.20, 2.83)
H22: at (-1.77, -1.36, -1.75); force (-2.49, -1.55, -2.68)

OB(O)c1cccc(/C=C\Oc2ccccc2)c1

Energy above the relaxed shape: 0.50 eV

O1: at (-4.64, 0.19, 2.09); force (-2.07, 1.20, -1.01)
B2: at (-3.53, 0.23, 1.33); force (2.01, -1.51, 1.18)
O3: at (-3.53, 0.69, 0.08); force (0.81, 0.65, -1.74)
C4: at (-2.23, -0.43, 2.00); force (-0.38, 0.50, 1.03)
C5: at (-2.27, -0.84, 3.37); force (0.75, -0.03, -1.82)
C6: at (-1.16, -1.40, 3.95); force (1.29, -0.13, 0.25)
C7: at (0.04, -1.52, 3.24); force (0.38, -0.30, -0.28)
C8: at (0.11, -1.10, 1.88); force (1.03, -0.44, 1.28)
C9: at (1.41, -1.27, 1.20); force (-0.54, 0.46, -0.42)
C10: at (1.75, -0.92, -0.05); force (1.31, -0.94, 0.91)
O11: at (0.87, -0.43, -0.94); force (0.17, 1.08, -1.37)
C12: at (1.43, 0.37, -1.96); force (-1.33, -1.03, -0.52)
C13: at (2.54, 1.15, -1.79); force (0.16, 0.23, 0.75)
C14: at (3.02, 1.93, -2.84); force (-1.20, -1.04, -0.78)
C15: at (2.40, 1.88, -4.08); force (-0.94, -0.54, -0.24)
C16: at (1.24, 1.05, -4.26); force (0.73, 0.58, 0.78)
C17: at (0.74, 0.30, -3.20); force (2.95, 1.90, 0.80)
C18: at (-1.01, -0.54, 1.32); force (-0.86, -0.26, -0.14)
H19: at (-5.36, 0.63, 1.56); force (0.95, -0.78, 1.07)
H20: at (-2.66, 0.67, -0.38); force (-1.23, 0.00, 0.75)
H21: at (-3.15, -0.75, 3.91); force (-1.38, 0.22, 0.68)
H22: at (-1.15, -1.73, 4.99); force (-0.28, 0.11, -0.21)
H23: at (0.93, -1.97, 3.74); force (-0.83, 0.46, -0.55)
H24: at (2.20, -1.71, 1.78); force (0.21, -0.20, 0.18)
H25: at (2.78, -1.15, -0.42); force (-0.91, 0.34, 0.17)
H26: at (3.02, 1.20, -0.81); force (-0.06, -0.04, -0.20)
H27: at (3.87, 2.52, -2.69); force (1.08, 0.84, 0.16)
H28: at (2.78, 2.46, -4.92); force (-0.10, -0.12, 0.27)
H29: at (0.72, 1.04, -5.20); force (0.11, 0.00, -0.24)
H30: at (-0.05, -0.33, -3.30); force (-1.98, -1.43, -0.24)
H31: at (-0.98, -0.26, 0.29); force (0.16, 0.22, -0.50)

C=C/C=C(\C(=O)CC=C)C(C)C

Energy above the relaxed shape: 0.44 eV

C1: at (3.00, -1.40, 2.29); force (2.12, 0.25, 1.15)
C2: at (2.25, -0.88, 1.35); force (-2.06, -0.41, -0.73)
C3: at (0.85, -1.29, 1.12); force (1.72, -2.37, 3.45)
C4: at (0.00, -0.84, 0.25); force (-1.39, 0.80, -1.21)
C5: at (0.41, 0.25, -0.65); force (-0.14, 1.14, -2.68)
O6: at (0.61, 0.06, -1.86); force (-0.11, -0.02, 1.64)
C7: at (0.45, 1.69, -0.10); force (0.14, -1.15, 1.04)
C8: at (0.74, 2.76, -1.09); force (1.06, -1.87, 0.00)
C9: at (-0.02, 3.80, -1.26); force (-2.12, 2.07, 0.21)
C10: at (-1.39, -1.40, 0.07); force (-0.10, -0.52, -0.01)
C11: at (-2.45, -0.30, 0.10); force (-0.91, 0.25, -1.38)
C12: at (-1.47, -2.22, -1.22); force (-1.08, 0.42, -0.17)
H13: at (2.65, -2.14, 3.00); force (-0.11, 0.03, -0.18)
H14: at (4.05, -1.04, 2.44); force (-1.12, -0.49, -0.17)
H15: at (2.63, -0.16, 0.66); force (0.52, 0.55, -0.37)
H16: at (0.50, -2.13, 1.84); force (0.51, 1.28, -1.17)
H17: at (-0.52, 1.85, 0.40); force (0.27, 0.07, -0.02)
H18: at (1.21, 1.64, 0.70); force (-0.36, 0.31, -0.22)
H19: at (1.60, 2.59, -1.72); force (0.15, 0.10, -0.06)
H20: at (-0.94, 3.95, -0.64); force (1.04, -0.13, -0.72)
H21: at (0.21, 4.56, -2.01); force (-0.09, -0.17, 0.23)
H22: at (-1.59, -2.08, 0.91); force (0.24, 0.19, -0.15)
H23: at (-2.31, 0.40, -0.77); force (-0.08, -0.57, 0.83)
H24: at (-2.40, 0.28, 1.01); force (-0.07, 0.08, 0.15)
H25: at (-3.49, -0.72, -0.02); force (1.16, 0.33, 0.27)
H26: at (-2.48, -2.65, -1.31); force (0.33, 0.24, 0.00)
H27: at (-0.79, -3.06, -1.24); force (0.43, -0.03, 0.03)
H28: at (-1.30, -1.56, -2.09); force (0.08, -0.37, 0.24)

OB(O)[C@@H](Br)CF

Energy above the relaxed shape: 2.56 eV

O1: at (0.58, -2.12, -0.08); force (5.04, -12.48, -1.64)
B2: at (0.24, -1.05, 0.32); force (-3.24, 8.57, 0.09)
O3: at (0.14, -0.85, 1.61); force (-0.64, 1.45, 3.54)
C4: at (-0.13, -0.02, -0.87); force (-4.18, 2.24, 9.52)
Br5: at (-2.10, -0.28, -1.00); force (0.49, 0.01, -0.49)
C6: at (0.07, 1.43, -0.30); force (1.55, 2.25, -7.29)
F7: at (-0.46, 1.83, 0.82); force (-1.07, -0.22, 2.38)
H8: at (0.92, -2.79, 0.65); force (-1.26, 1.99, -2.22)
H9: at (-0.31, -0.07, 1.99); force (0.48, -0.47, -0.66)
H10: at (0.35, -0.08, -1.68); force (3.10, -0.70, -6.32)
H11: at (-0.34, 2.22, -1.21); force (0.73, -2.00, 2.39)
H12: at (1.17, 1.69, -0.37); force (-1.00, -0.63, 0.69)

CC#CCC(N)=S

Energy above the relaxed shape: 2.32 eV

C1: at (1.19, -1.17, -2.44); force (0.61, 2.39, 2.28)
C2: at (0.96, -0.47, -0.95); force (-0.02, -1.16, -1.69)
C3: at (0.80, -0.05, 0.20); force (0.32, -2.64, -5.71)
C4: at (0.30, 0.41, 1.38); force (6.18, -1.66, 4.96)
C5: at (-0.99, 0.73, 1.64); force (-4.30, 3.49, 1.87)
N6: at (-1.78, 0.82, 0.63); force (-4.06, -0.05, -1.72)
S7: at (-1.49, 1.48, 2.98); force (-0.19, 0.20, 2.55)
H8: at (1.55, -2.20, -2.24); force (0.56, 0.98, -0.28)
H9: at (1.82, -0.40, -3.05); force (-0.83, -2.07, 1.18)
H10: at (0.26, -1.33, -2.98); force (-0.39, 0.47, 0.32)
H11: at (0.55, -0.31, 2.29); force (0.16, 1.19, -1.72)
H12: at (0.90, 1.29, 1.58); force (-0.05, 0.20, 0.66)
H13: at (-1.48, 0.29, -0.11); force (-0.01, -0.96, -2.41)
H14: at (-2.80, 1.04, 0.78); force (2.02, -0.38, -0.29)